Distorted molecules: computed positions (Å) and forces (eV/Å, ±0.009); atoms in the order of the SMILES, hydrogens last

CC(=O)O[C@H]1CN1c1ccc([N+](=O)[O-])cc1

Energy above the relaxed shape: 3.88 eV

atom x y z Fx Fy Fz
C1 -3.10 3.45 -0.72 4.87 -4.84 -10.57
C2 -2.00 2.54 -0.36 4.75 -1.82 2.12
O3 -0.78 2.47 -0.68 -3.73 1.42 -0.36
O4 -2.37 1.60 0.59 -1.72 1.02 -0.28
C5 -1.40 0.76 1.11 3.39 3.48 -0.19
C6 -1.74 -0.55 1.63 2.17 0.44 0.54
N7 -1.09 -0.37 0.35 -2.24 -0.02 -0.39
C8 0.12 -0.80 0.02 3.10 -2.77 0.62
C9 0.54 -2.16 0.43 -1.82 3.10 -1.34
C10 1.75 -2.62 0.13 4.76 -2.89 1.23
C11 2.79 -1.75 -0.35 -4.19 -0.01 -0.95
N12 4.01 -2.38 -0.74 3.69 7.85 -0.35
O13 4.38 -3.42 -0.37 -0.02 -3.90 0.56
O14 4.91 -1.46 -1.16 -2.65 -2.68 0.25
C15 2.36 -0.45 -0.75 -0.79 -2.18 0.23
C16 1.01 0.02 -0.64 2.97 -1.16 0.84
H17 -2.75 4.24 -1.43 -0.34 -0.86 0.94
H18 -3.73 2.64 -1.39 1.06 2.24 1.41
H19 -3.66 3.74 -0.06 -5.57 2.94 7.30
H20 -0.40 1.40 1.48 -2.79 -1.83 -0.60
H21 -2.68 -0.89 1.53 -2.86 -0.97 0.14
H22 -1.12 -0.88 2.44 0.08 -0.33 0.37
H23 -0.21 -2.75 0.84 -0.93 -1.00 0.75
H24 2.22 -3.68 0.46 -1.87 2.42 -0.90
H25 3.14 0.00 -1.27 0.93 1.76 -0.79
H26 0.79 1.04 -0.78 -0.23 0.59 -0.60

Bond to hydrogen, length, relaxed length, force on H away from its neighbour:
C1–H17 1.12 1.07 -1.31
C1–H18 1.23 1.09 -2.80
C1–H19 0.91 1.09 9.63
C5–H20 1.24 1.08 -3.36
C6–H21 1.00 1.08 2.99
C6–H22 1.07 1.09 0.43
C9–H23 1.04 1.08 1.54
C10–H24 1.21 1.08 -3.10
C15–H25 1.04 1.08 1.85
C16–H26 1.05 1.08 0.70

C=C[C@H](C#CC)O/C=C\[SiH3]

Energy above the relaxed shape: 3.09 eV

atom x y z Fx Fy Fz
C1 -1.94 -0.99 -1.89 -1.50 -2.49 -1.31
C2 -1.65 0.13 -1.37 -3.40 5.00 0.75
C3 -0.36 0.69 -1.12 2.83 -4.34 2.87
C4 0.79 -0.26 -1.28 6.57 -6.46 -2.95
C5 1.77 -1.19 -1.53 -10.18 9.60 2.59
C6 2.76 -2.09 -1.83 3.21 0.24 3.19
O7 -0.27 1.01 0.25 0.12 5.34 -0.21
C8 -0.39 0.20 1.21 -0.82 -5.91 3.82
C9 -0.47 0.44 2.56 0.21 2.69 -1.78
Si10 -0.35 2.26 3.16 -0.71 -0.98 -1.14
H11 -2.89 -1.34 -2.22 -1.13 0.20 0.26
H12 -1.21 -1.67 -2.08 2.38 -1.84 -0.67
H13 -2.51 0.87 -1.14 1.48 -1.11 -0.37
H14 -0.13 1.61 -1.45 0.37 2.92 -2.38
H15 3.30 -2.29 -0.83 -0.86 -0.45 -1.34
H16 2.25 -2.92 -2.19 0.24 -1.97 -1.29
H17 3.52 -1.52 -2.33 0.42 -0.60 -1.36
H18 -0.44 -0.87 0.86 0.02 0.86 0.51
H19 -0.56 -0.32 3.31 -0.02 -0.68 -0.19
H20 -0.60 2.21 4.58 -0.07 0.22 0.63
H21 -1.28 3.22 2.47 0.11 -0.49 0.31
H22 0.95 2.79 2.85 0.71 0.25 0.07

Bond to hydrogen, length, relaxed length, force on H away from its neighbour:
C1–H11 1.06 1.08 0.86
C1–H12 1.02 1.08 3.07
C2–H13 1.16 1.08 -1.88
C3–H14 1.00 1.09 3.54
C6–H15 1.15 1.08 -1.49
C6–H16 1.04 1.09 1.90
C6–H17 1.07 1.09 0.61
C8–H18 1.13 1.09 -0.98
C9–H19 1.07 1.09 0.35
Si10–H20 1.44 1.48 0.62
Si10–H21 1.50 1.47 -0.52
Si10–H22 1.44 1.48 0.72

C[S@](=O)[C@H]1C(=O)N[C@H]1[Si](C)(C)C

Energy above the relaxed shape: 0.52 eV

atom x y z Fx Fy Fz
C1 3.57 1.10 0.25 0.02 0.02 -0.04
S2 1.81 1.12 0.63 0.00 -0.10 0.11
O3 1.54 -0.03 1.53 0.05 0.13 -0.03
C4 1.26 0.62 -1.01 0.03 0.02 -0.04
C5 1.70 -0.79 -1.47 -0.01 0.01 0.04
O6 2.75 -1.36 -1.61 -0.07 0.04 -0.01
N7 0.40 -1.16 -1.65 -0.20 0.04 0.17
C8 -0.20 0.09 -1.13 0.45 0.56 -0.87
Si9 -1.48 0.02 0.21 0.87 -4.58 2.45
C10 -3.09 -0.30 -0.59 -0.71 0.50 -0.63
C11 -1.13 -1.71 1.24 -0.30 1.57 -0.91
C12 -1.51 1.36 1.41 -0.17 1.33 0.22
H13 4.07 1.33 1.19 -0.01 0.00 0.01
H14 3.84 0.12 -0.12 -0.01 0.01 0.01
H15 3.78 1.87 -0.48 0.01 0.00 0.00
H16 1.51 1.42 -1.71 0.00 0.00 0.00
H17 0.01 -2.08 -1.78 -0.02 0.00 0.06
H18 -0.72 0.63 -1.93 0.18 0.04 -0.31
H19 -3.08 -1.11 -1.31 0.14 0.05 0.05
H20 -3.90 -0.50 0.12 0.16 0.06 0.06
H21 -3.34 0.62 -1.13 -0.38 -0.01 -0.22
H22 -1.90 -1.84 2.01 -0.04 0.07 -0.03
H23 -0.15 -1.68 1.72 -0.01 0.06 -0.05
H24 -1.17 -2.58 0.59 -0.02 0.04 -0.07
H25 -2.40 1.32 2.03 0.00 -0.06 -0.10
H26 -1.56 2.29 0.82 -0.02 0.34 0.26
H27 -0.64 1.41 2.06 0.05 -0.13 -0.12

Bond to hydrogen, length, relaxed length, force on H away from its neighbour:
C1–H13 1.09 1.09 0.00
C1–H14 1.08 1.08 -0.01
C1–H15 1.08 1.08 0.00
C4–H16 1.09 1.09 0.00
N7–H17 1.01 1.01 0.00
C8–H18 1.10 1.10 0.16
C10–H19 1.08 1.08 -0.07
C10–H20 1.10 1.10 -0.09
C10–H21 1.10 1.10 0.19
C11–H22 1.10 1.10 0.00
C11–H23 1.09 1.09 -0.03
C11–H24 1.09 1.09 0.01
C12–H25 1.09 1.09 -0.05
C12–H26 1.10 1.10 0.15
C12–H27 1.09 1.09 -0.04